## Calculated conformers (gas phase, atoms numbered as in the SMILES, hydrogens last, from a machine-learned potential, ±0.004 eV)

### CC(=O)c1ccccc1OC(=O)[C@H]1CCC[C@@H]2SCCCC[C@H]2C1

conformer	shape	energy above the lowest (eV)
1	C1-C2-C4-C5 48°; C8-C9-O10-C11 -125°; C9-O10-C11-O12 2°; O10-C11-C13-C14 78°	0.000
2	C1-C2-C4-C5 9°; C8-C9-O10-C11 108°; C9-O10-C11-O12 -13°; O10-C11-C13-C14 75°	0.040
3	C1-C2-C4-C5 156°; C8-C9-O10-C11 -73°; C9-O10-C11-O12 -4°; O10-C11-C13-C14 165°	0.064
4	C1-C2-C4-C5 2°; C8-C9-O10-C11 -114°; C9-O10-C11-O12 11°; O10-C11-C13-C14 170°	0.091
5	C1-C2-C4-C5 23°; C8-C9-O10-C11 -121°; C9-O10-C11-O12 9°; O10-C11-C13-C14 138°	0.120

### CC(=O)c1ccccc1OC(=O)[C@H]1CCC[C@@H]2SCCCC[C@@H]2C1

conformer	shape	energy above the lowest (eV)
1	C1-C2-C4-C5 -49°; C8-C9-O10-C11 125°; C9-O10-C11-O12 1°; O10-C11-C13-C14 144°	0.000
2	C1-C2-C4-C5 48°; C8-C9-O10-C11 -123°; C9-O10-C11-O12 0°; O10-C11-C13-C14 -58°	0.015
3	C1-C2-C4-C5 -48°; C8-C9-O10-C11 123°; C9-O10-C11-O12 0°; O10-C11-C13-C14 -71°	0.027
4	C1-C2-C4-C5 48°; C8-C9-O10-C11 -123°; C9-O10-C11-O12 1°; O10-C11-C13-C14 -61°	0.035
5	C1-C2-C4-C5 12°; C8-C9-O10-C11 -117°; C9-O10-C11-O12 12°; O10-C11-C13-C14 3°	0.055

### CC(=O)c1ccccc1OC(=O)c1nsc(Oc2nnns2)n1

conformer	shape	energy above the lowest (eV)
1	C1-C2-C4-C5 4°; C8-C9-O10-C11 114°; C9-O10-C11-O12 -14°; O10-C11-C13-N14 2°; S15-C16-O17-C18 -180°	0.000
2	C1-C2-C4-C5 158°; C8-C9-O10-C11 -70°; C9-O10-C11-O12 0°; O10-C11-C13-N14 9°; S15-C16-O17-C18 180°	0.044
3	C1-C2-C4-C5 -3°; C8-C9-O10-C11 116°; C9-O10-C11-O12 -12°; O10-C11-C13-N14 5°; S15-C16-O17-C18 0°	0.058
4	C1-C2-C4-C5 -158°; C8-C9-O10-C11 72°; C9-O10-C11-O12 -1°; O10-C11-C13-N14 174°; S15-C16-O17-C18 -179°	0.066
5	C1-C2-C4-C5 159°; C8-C9-O10-C11 -73°; C9-O10-C11-O12 0°; O10-C11-C13-N14 -175°; S15-C16-O17-C18 0°	0.068

### CC(=O)c1ccccc1S(=O)(=O)N[C@H]1CCCC[C@H]2CCC[C@H]2C1

conformer	shape	energy above the lowest (eV)
1	C1-C2-C4-C5 -69°; C8-C9-S10-O11 141°; C9-S10-N13-C14 63°; S10-N13-C14-C15 126°; hydrogen bond N13-H···O3 2.15 Å	0.000
2	C1-C2-C4-C5 -67°; C8-C9-S10-O11 8°; C9-S10-N13-C14 67°; S10-N13-C14-C15 99°; hydrogen bond N13-H···O3 2.10 Å	0.009
3	C1-C2-C4-C5 -68°; C8-C9-S10-O11 139°; C9-S10-N13-C14 64°; S10-N13-C14-C15 94°; hydrogen bond N13-H···O3 2.12 Å	0.011
4	C1-C2-C4-C5 -69°; C8-C9-S10-O11 140°; C9-S10-N13-C14 65°; S10-N13-C14-C15 126°; hydrogen bond N13-H···O3 2.14 Å	0.079
5	C1-C2-C4-C5 -63°; C8-C9-S10-O11 9°; C9-S10-N13-C14 165°; S10-N13-C14-C15 136°; hydrogen bond N13-H···O3 2.06 Å	0.087